Computed enthalpies of isomers (isolated molecules, 298.15 K)

C8H12BrN4O4PS2 (±0.013 eV)

isomer: enthalpy above the lowest of these (eV)
C[P@@](n1cc(CO)nc1C#CS(N)(=O)=O)[C@@](S)(Br)NO: 0.015
C[P@@](n1cc(CO)nc1C#CS(N)(=O)=O)[C@](S)(Br)NO: 0.000

C9H18ClN3OS (±0.03 eV)

CS[C@@]1(N)[C@@H](C(N)=O)C[C@@]1(Cl)[C@@H](C)CN: 0.249
CN[C@@]1(SC)C[C@@](Cl)(NC(C)=O)C[C@@H]1N: 0.000

C16H19N3O2Si (±0.04 eV)

C[Si](C)(C)c1ccc(C(=O)Nc2cccc(/C=N/O)c2)cn1: 1.406
C[Si](C)(CC(=O)Nc1cc2c(cn1)CCO2)c1cccnc1: 0.000

C7H9NO4 (±0.01 eV)

O=C[C@@H]1C(=O)NC(=O)[C@@H]1CCO: 0.128
O=C[C@@H]1C(=O)NC(=O)[C@H]1CCO: 0.000

C6H10O2Si (±0.008 eV)

C=C(C=O)CO/C=C/[SiH3]: 0.000
C=C(C=O)CO/C=C\[SiH3]: 0.093

C11H8F3NO3 (±0.03 eV)

O=[N+]([O-])c1ccc(C2=C[C@@H](OC(F)(F)F)C2)cc1: 0.000
O=[N+]([O-])c1ccc(CC=C=COC(F)(F)F)cc1: 0.603